Calculated heats of reaction (isolated molecules, 298.15 K, from a machine-learned potential, ±0.7 kcal/mol)

| reaction | type | heat of reaction (kcal/mol) | Gibbs energy of reaction (kcal/mol) |
| --- | --- | --- | --- |
| CCCS(=O)(=O)NCC(=O)OC + O → CCCS(=O)(=O)NCC(=O)O + CO | hydrolysis of the C(=O)-O bond | 5.3 | 3.9 |
| CCCS(=O)(=O)NCC(=O)OC + ClCl → CCC(Cl)S(=O)(=O)NCC(=O)OC + Cl | chlorination of a saturated carbon | -26.5 | -25.8 |
| CCCS(=O)(=O)NCC(=O)OC + C → CCCS(=O)(=O)NC + COC(C)=O | exchange of groups with methane | 3.7 | -0.2 |
| CCCS(=O)(=O)NCC(=O)OC + ClCl → CCCS(=O)(=O)NC(Cl)C(=O)OC + Cl | chlorination of a saturated carbon | -28.2 | -27.7 |